Conformers of Clc1nc(C#C[C@H]2CNC[C@H]3CCCC[C@H]32)ns1 (calculated, gas phase, atoms numbered as in the SMILES, hydrogens last, from a machine-learned potential, ±0.004 eV)

conformer,shape,energy above the lowest (eV)
1,differs in other angles,0.000
2,differs in other angles,0.027
3,differs in other angles,0.055
4,differs in other angles,0.114
5,differs in other angles,0.131